Electron affinities of radicals (computed, gas phase, 298.15 K, machine-learned potential, ±0.5 kcal/mol):

| radical | anion | electron affinity (kcal/mol) |
| --- | --- | --- |
| [CH2]S(=O)C1COOC1 | [CH2-]S(=O)C1COOC1 | 50.3 |
| CS(=O)[C]1COOC1 | CS(=O)[C-]1COOC1 | 47.3 |
| NCCC=CC(=O)O[O] | NCCC=CC(=O)O[O-] | 55.0 |